Geometry (calculated, gas phase, Å, at the energy minimum):

34
C7H16N4O6S
O 0.44 -0.52 0.87
C -2.06 0.02 -0.50
H -1.40 0.95 1.98
O 2.21 2.26 1.16
O 0.50 -0.81 -2.86
S 2.25 -2.46 0.80
C -0.68 0.19 -1.13
H -1.75 2.63 1.61
H -2.01 -0.79 0.23
H 1.57 -2.79 -1.31
O 3.59 -2.61 1.27
O 1.23 -3.40 1.12
H -0.70 0.99 -1.87
N 0.86 2.24 1.67
O -0.58 -2.12 -1.51
H -0.02 2.63 -0.15
H 0.88 1.48 2.36
C 0.39 0.52 -0.09
N -0.23 -1.01 -1.90
H 2.51 3.14 1.39
C -1.43 1.68 1.18
C -0.02 1.83 0.59
H -4.10 -0.35 -1.05
H -2.60 1.99 -0.47
H 1.68 -0.94 2.45
N -2.42 1.25 0.20
C -3.13 -0.28 -1.54
H 2.49 -0.13 1.07
H -2.92 -1.22 -2.05
N 2.30 -2.28 -0.82
C 1.72 -0.85 1.36
H 3.23 -2.40 -1.20
H 1.36 0.63 -0.59
H -3.17 0.52 -2.28

Structure: C[C@@H]1NC[C@@H](NO)[C@@H](OCS(N)(=O)=O)[C@H]1[N+](=O)[O-]